Calculated electron affinities of radicals (gas phase, 298.15 K, from a machine-learned potential, ±0.5 kcal/mol):

radical: anion; electron affinity (kcal/mol)
CC(=O)ONCC[NH]: CC(=O)ONCC[NH-]; 29.9
CC(=O)O[N]CCN: CC(=O)O[N-]CCN; 34.1
CSC(=O)[CH]O: CSC(=O)[CH-]O; 37.6
[CH2]C(=O)N(C)CB(O)O: [CH2-]C(=O)N(C)CB(O)O; 49.9
[CH2]C(=O)ONCCN: [CH2-]C(=O)ONCCN; 50.8
CSC(=O)C[O]: CSC(=O)C[O-]; 60.0
CC(=O)N(C)CB([O])O: CC(=O)N(C)CB([O-])O; 76.2